Computed proton affinities (isolated molecules, 298.15 K, ±0.6 kcal/mol)

CCc1cc(C#N)nc(NC(C)=O)c1

{"ion_formed": "CCc1cc(C#N)[nH+]c(NC(C)=O)c1", "atom": "N", "proton_affinity_kcal_per_mol": 221.3}
{"ion_formed": "CCc1cc(C#N)nc(NC(C)=[OH+])c1", "atom": "O", "proton_affinity_kcal_per_mol": 216.4}
{"ion_formed": "CCc1cc(C#[NH+])nc(NC(C)=O)c1", "atom": "N", "proton_affinity_kcal_per_mol": 195.0}

CCc1cc(C#N)nc(S(C)(=O)=O)c1

{"ion_formed": "CCc1cc(C#N)[nH+]c(S(C)(=O)=O)c1", "atom": "N", "proton_affinity_kcal_per_mol": 207.6}
{"ion_formed": "CCc1cc(C#N)nc(S(C)(=O)=[OH+])c1", "atom": "O", "proton_affinity_kcal_per_mol": 195.3}
{"ion_formed": "CCc1cc(C#[NH+])nc(S(C)(=O)=O)c1", "atom": "N", "proton_affinity_kcal_per_mol": 187.3}

CCc1cc(C(C)(C)C)cc(C(F)(F)F)n1

{"ion_formed": "CCc1cc(C(C)(C)C)cc(C(F)(F)F)[nH+]1", "atom": "N", "proton_affinity_kcal_per_mol": 223.9}

CCc1cc(C(C)C)cc(C(N)=O)n1

{"ion_formed": "CCc1cc(C(C)C)cc(C(N)=O)[nH+]1", "atom": "N", "proton_affinity_kcal_per_mol": 229.6}
{"ion_formed": "CCc1cc(C(C)C)cc(C(N)=[OH+])n1", "atom": "O", "proton_affinity_kcal_per_mol": 219.9}

CCc1cc(C(C)C)cc(Cc2ccccc2)n1

{"ion_formed": "CCc1cc(C(C)C)cc(Cc2ccccc2)[nH+]1", "atom": "N", "proton_affinity_kcal_per_mol": 240.0}

CCc1cc(C(F)(F)F)cc(C=O)n1

{"ion_formed": "CCc1cc(C(F)(F)F)cc(C=O)[nH+]1", "atom": "N", "proton_affinity_kcal_per_mol": 215.8}
{"ion_formed": "CCc1cc(C(F)(F)F)cc(C=[OH+])n1", "atom": "O", "proton_affinity_kcal_per_mol": 197.9}

CCc1cc(C)cc(C(C)=O)n1

{"ion_formed": "CCc1cc(C)cc(C(C)=O)[nH+]1", "atom": "N", "proton_affinity_kcal_per_mol": 230.8}
{"ion_formed": "CCc1cc(C)cc(C(C)=[OH+])n1", "atom": "O", "proton_affinity_kcal_per_mol": 214.4}

CCc1cc(C)cc([N+](=O)[O-])n1

{"ion_formed": "CCc1cc(C)cc([N+](=O)[O-])[nH+]1", "atom": "N", "proton_affinity_kcal_per_mol": 218.3}

CCc1cc(C2CC2)nc(S(C)(=O)=O)c1

{"ion_formed": "CCc1cc(C2CC2)[nH+]c(S(C)(=O)=O)c1", "atom": "N", "proton_affinity_kcal_per_mol": 224.1}
{"ion_formed": "CCc1cc(C2CC2)nc(S(C)(=O)=[OH+])c1", "atom": "O", "proton_affinity_kcal_per_mol": 206.5}

CCc1cc(C=O)cc(C(C)C)n1

{"ion_formed": "CCc1cc(C=O)cc(C(C)C)[nH+]1", "atom": "N", "proton_affinity_kcal_per_mol": 226.9}
{"ion_formed": "CCc1cc(C=[OH+])cc(C(C)C)n1", "atom": "O", "proton_affinity_kcal_per_mol": 194.7}

CCc1cc(CN)cc(OC)n1

{"ion_formed": "CCc1cc(CN)cc(OC)[nH+]1", "atom": "N", "proton_affinity_kcal_per_mol": 233.6}
{"ion_formed": "CCc1cc(C[NH3+])cc(OC)n1", "atom": "N", "proton_affinity_kcal_per_mol": 218.9}
{"ion_formed": "CCc1cc(CN)cc([OH+]C)n1", "atom": "O", "proton_affinity_kcal_per_mol": 194.0}

CCc1cc(CN)cc(S(C)(=O)=O)n1

{"ion_formed": "CCc1cc(CN)cc(S(C)(=O)=O)[nH+]1", "atom": "N", "proton_affinity_kcal_per_mol": 225.6}
{"ion_formed": "CCc1cc(C[NH3+])cc(S(C)(=O)=O)n1", "atom": "N", "proton_affinity_kcal_per_mol": 212.3}
{"ion_formed": "CCc1cc(CN)cc(S(C)(=O)=[OH+])n1", "atom": "O", "proton_affinity_kcal_per_mol": 208.4}